Electron affinities of radicals, calculated (gas phase, 298.15 K, machine-learned potential, ±0.5 kcal/mol):

radical: anion | electron affinity (kcal/mol)
- CN(C[O])C1CCCC1: CN(C[O-])C1CCCC1 | 48.6